Isomers, computed (gas phase, 298.15 K, ±0.016 eV):

C5H7BrF2

isomer	enthalpy above the lowest of these (eV)
FC(F)[C@H]1CC[C@@H]1Br	0.121
C=CC[C@H](Br)C(F)F	0.112
C=C[C@H](Br)CC(F)F	0.000

C9H11NS

isomer	enthalpy above the lowest of these (eV)
C#Cc1cnc(C(C)(C)C)s1	1.724
c1snc2c1[C@H]1CCCC[C@@H]21	1.716
CN(C)c1cccc2c1SC2	1.366
c1ccc2c(c1)CCSCN2	0.360
c1ccc2c(c1)NCCCS2	0.337
CS[C@H]1CCc2ccncc21	0.272
c1cc2c(cn1)CCCCS2	0.214
Sc1cncc2c1CCCC2	0.000

C11H18BN5O4S

isomer	enthalpy above the lowest of these (eV)
O=C(Cc1nnns1)[C@H]1[C@H](CO[C@H]2CCCCN2)[N@@]1B(O)O	0.054
O=C(Cc1nnns1)[C@H]1[C@H](CO[C@H]2CCCCN2)[N@]1B(O)O	0.042
O=C(Cc1nnns1)[C@H]1[C@H](CO[C@@H]2CCCCN2)[N@@]1B(O)O	0.035
O=C(Cc1nnns1)[C@H]1[C@H](CO[C@@H]2CCCCN2)[N@]1B(O)O	0.000